Computed dissociation curves (gas phase, molecules kept rigid in the shapes that they have in contact, zero with the same shapes far apart, ±0.4 kJ/mol):

C[NH3+] and Cc1ccccc1, H···C:

distance (Å)  interaction energy (kJ/mol)
1.84          -57
2.04          -77
2.24          -82
2.44          -79
2.64          -72
2.94          -61
3.24          -50
3.74          -36
4.24          -27
5.24          -15
6.24          -9
8.24          -4

CN(C)/C=C/[SiH3] and Br, N···H:

distance (Å)  interaction energy (kJ/mol)
1.23          -10
1.43          -36
1.63          -41
1.83          -38
2.03          -32
2.33          -24
2.63          -17
3.13          -9
3.63          -5
4.63          -2
5.63          -1
7.63          0

CC(=O)O and Cc1ccccc1, H···C:

distance (Å)  interaction energy (kJ/mol)
2.09          -14
2.29          -23
2.49          -25
2.69          -24
2.89          -21
3.19          -17
3.49          -13
3.99          -8
4.49          -5
5.49          -2
6.49          -1
8.49          0

CO[C@@H](O)CBr and C=O, H···O:

distance (Å)  interaction energy (kJ/mol)
1.53          -10
1.73          -29
1.93          -33
2.13          -31
2.33          -26
2.63          -20
2.93          -15
3.43          -9
3.93          -6
4.93          -3
5.93          -1
7.93          -1

C[C@@](N)(F)C#N and c1cnc[nH]1, H···N:

distance (Å)  interaction energy (kJ/mol)
1.63          -19
1.83          -37
2.03          -41
2.23          -38
2.43          -34
2.73          -26
3.03          -20
3.53          -12
4.03          -8
5.03          -3
6.03          -1
8.03          0

COC(=O)CF and CC(=O)O, C···O:

distance (Å)  interaction energy (kJ/mol)
2.54          -15
2.74          -24
2.94          -26
3.14          -25
3.34          -22
3.64          -18
3.94          -14
4.44          -9
4.94          -6
5.94          -3
6.94          -2
8.94          -1